## Computed heats of reaction (isolated molecules, 298.15 K, ±0.5 kcal/mol)

{"reaction": "CC(=NO)C(C)C + methane (C) = ethane (CC) + CCC(C)=NO", "type": "exchange of groups with methane", "delta_h_kcal_per_mol": 3.9, "gibbs_energy_of_reaction_kcal_per_mol": 2.8}
{"reaction": "CC(=NO)C(C)C + chlorine (ClCl) = CC(C)C(CCl)=NO + hydrogen chloride (Cl)", "type": "chlorination of a saturated carbon", "delta_h_kcal_per_mol": -25.6, "gibbs_energy_of_reaction_kcal_per_mol": -24.2}
{"reaction": "CC(=NO)C(C)C + hydrogen ([H][H]) = CC(C)C(C)NO", "type": "hydrogenation of the C=N bond", "delta_h_kcal_per_mol": -11.1, "gibbs_energy_of_reaction_kcal_per_mol": -2.0}
{"reaction": "CC(=NO)C(C)C + methane (C) = CC(C)=NO + propane (CCC)", "type": "exchange of groups with methane", "delta_h_kcal_per_mol": 3.5, "gibbs_energy_of_reaction_kcal_per_mol": 1.6}
{"reaction": "CC(=NO)C(F)F + chlorine (ClCl) = CC(=NO)C(F)(F)Cl + hydrogen chloride (Cl)", "type": "chlorination of a saturated carbon", "delta_h_kcal_per_mol": -26.6, "gibbs_energy_of_reaction_kcal_per_mol": -25.5}
{"reaction": "CC(=NO)C(F)F + methane (C) = ethane (CC) + ON=CC(F)F", "type": "exchange of groups with methane", "delta_h_kcal_per_mol": 9.1, "gibbs_energy_of_reaction_kcal_per_mol": 8.7}
{"reaction": "CC(=NO)C(F)F + hydrogen ([H][H]) = CC(NO)C(F)F", "type": "hydrogenation of the C=N bond", "delta_h_kcal_per_mol": -14.7, "gibbs_energy_of_reaction_kcal_per_mol": -5.3}
{"reaction": "CC(=NO)C(F)F + chlorine (ClCl) = ON=C(CCl)C(F)F + hydrogen chloride (Cl)", "type": "chlorination of a saturated carbon", "delta_h_kcal_per_mol": -20.6, "gibbs_energy_of_reaction_kcal_per_mol": -19.6}